# Electron affinities of radicals (computed, gas phase, 298.15 K, machine-learned potential, ±0.03 eV)

radical: anion; electron affinity (eV)
- C=C([O])Cc1ccncc1: C=C([O-])Cc1ccncc1; 2.256
- c1nnc(CCc2cc([N]Cc3nnns3)cs2)[nH]1: c1nnc(CCc2cc([N-]Cc3nnns3)cs2)[nH]1; 2.616
- C1=NN=C(CCc2cc(NCc3nnns3)cs2)[N]1: c1nnc(CCc2cc(NCc3nnns3)cs2)[n-]1; 3.692